Bond strengths, calculated (gas phase, 298.15 K, machine-learned potential, ±2 kJ/mol)

**C#CCC1C=C1[SiH3]**

| bond | radicals formed | bond dissociation enthalpy (kJ/mol) |
| --- | --- | --- |
| C-C | [C]#C + [CH2]C1C=C1[SiH3] | 503.1 |
| C-C | C#C[CH2] + [SiH3]C1=C[CH]1 | 330.9 |
| C-Si | C#CCC1[C]=C1 + [SiH3] | 418.8 |
| C-H | [C]#CCC1C=C1[SiH3] + hydrogen atom, [H] | 557.2 |
| C-H | C#C[CH]C1C=C1[SiH3] + hydrogen atom, [H] | 356.1 |
| C-H | C#CC[C]1C=C1[SiH3] + hydrogen atom, [H] | 415.4 |
| C-H | C#CCC1[C]=C1[SiH3] + hydrogen atom, [H] | 445.0 |
| Si-H | C#CCC1C=C1[SiH2] + hydrogen atom, [H] | 375.5 |

**O=Cc1cc(Cc2ccccc2)ccc1Cl**

| bond | radicals formed | bond dissociation enthalpy (kJ/mol) |
| --- | --- | --- |
| C-C | formyl radical, [CH]=O + Clc1[c]cc(Cc2ccccc2)cc1 | 414.1 |
| C-C | O=Cc1c[c]ccc1Cl + benzyl radical, [CH2]c1ccccc1 | 384.5 |
| C-C | [CH2]c1ccc(Cl)c(C=O)c1 + phenyl radical, [c]1ccccc1 | 380.7 |
| C-Cl | O=Cc1[c]ccc(Cc2ccccc2)c1 + chlorine atom, [Cl] | 400.9 |
| C-H | O=[C]c1cc(Cc2ccccc2)ccc1Cl + hydrogen atom, [H] | 381.9 |
| C-H | O=Cc1[c]c(Cc2ccccc2)ccc1Cl + hydrogen atom, [H] | 480.6 |
| C-H | O=Cc1cc([CH]c2ccccc2)ccc1Cl + hydrogen atom, [H] | 348.3 |
| C-H | O=Cc1cc(Cc2[c]cccc2)ccc1Cl + hydrogen atom, [H] | 471.2 |
| C-H | O=Cc1cc(Cc2c[c]ccc2)ccc1Cl + hydrogen atom, [H] | 471.4 |
| C-H | O=Cc1cc(Cc2cc[c]cc2)ccc1Cl + hydrogen atom, [H] | 472.9 |
| C-H | O=Cc1cc(Cc2ccccc2)[c]cc1Cl + hydrogen atom, [H] | 473.9 |
| C-H | O=Cc1cc(Cc2ccccc2)c[c]c1Cl + hydrogen atom, [H] | 478.9 |